**Reaction enthalpies from bond strengths (calculated, gas phase, 298.15 K, bond dissociation enthalpies in kcal/mol, ±0.4 kcal/mol)**

O=[N+]([O-])C#[N+][O-] + hydrogen ([H][H]) → O=[NH+][O-] + C#[N+][O-]; broken N-C in O=[N+]([O-])C#[N+][O-] 39.9, H-H in hydrogen ([H][H]) 104.1; formed N-H in O=[NH+][O-] 70.4, C-H in C#[N+][O-] 104.7; ΔH 144.0 - 175.1 = -31.1 kcal/mol

[O-][N+]#CBr + chloromethane (CCl) → bromomethane (CBr) + [O-][N+]#CCl; broken Br-C in [O-][N+]#CBr 62.4, C-Cl in chloromethane (CCl) 83.6; formed Br-C in bromomethane (CBr) 70.2, C-Cl in [O-][N+]#CCl 74.7; ΔH 146.0 - 144.9 = 1.1 kcal/mol

[O-][N+]#CC(F)(F)F + methane (C) → CC#[N+][O-] + fluoroform (FC(F)F); broken C-C in [O-][N+]#CC(F)(F)F 91.8, C-H in methane (C) 104.7; formed C-C in CC#[N+][O-] 97.4, C-H in fluoroform (FC(F)F) 106.6; ΔH 196.5 - 204.0 = -7.5 kcal/mol